## Bond strengths of C=C(C)C1C=CNC=C1, computed (gas phase, 298.15 K, from a machine-learned potential, ±2 kJ/mol)

bond: radicals formed | bond dissociation enthalpy (kJ/mol)
C-H: C=C(C)C1[C]=CNC=C1 + hydrogen atom ([H]) | 474
C-H: [CH]=C(C)C1C=CNC=C1 + hydrogen atom ([H]) | 468
C-H: C=C(C)C1C=[C]NC=C1 + hydrogen atom ([H]) | 467
C-C: C=[C]C1C=CNC=C1 + methyl radical ([CH3]) | 420
C-H: [CH2]C(=C)C1C=CNC=C1 + hydrogen atom ([H]) | 372
N-H: C=C(C)C1C=C[N]C=C1 + hydrogen atom ([H]) | 342
C-C: C=[C]C + [CH]1C=CNC=C1 | 296
C-H: C=C(C)[C]1C=CNC=C1 + hydrogen atom ([H]) | 273